Calculated positions (nm) and forces (kJ/mol/nm, ±9), a distorted molecule. Atoms in the order of the SMILES, hydrogens last

**CC/C=N\C(=O)CP(C)C**

Energy above the relaxed shape: 152.6 kJ/mol

C1: at (-0.0201, -0.0932, -0.3542); force (-3505, 146, 472)
C2: at (-0.0922, 0.0214, -0.2700); force (1164, -5962, 1258)
C3: at (0.0107, 0.0831, -0.1965); force (2350, 3837, 35)
N4: at (0.0397, 0.0912, -0.0742); force (-450, -2777, 1601)
C5: at (-0.0261, -0.0124, 0.0059); force (547, 1366, 766)
O6: at (-0.0090, -0.1317, -0.0046); force (107, 316, -543)
C7: at (-0.1008, 0.0494, 0.1191); force (-2523, -1658, 632)
P8: at (-0.0231, 0.0581, 0.2842); force (1992, 15, -65)
C9: at (0.1515, 0.1295, 0.2355); force (-1265, -5344, -1179)
C10: at (0.0260, -0.1180, 0.3081); force (-541, -1136, 1044)
H11: at (-0.0955, -0.1476, -0.4123); force (55, 264, -49)
H12: at (0.0229, -0.1664, -0.2936); force (637, -834, 1394)
H13: at (0.0519, -0.0609, -0.4189); force (1726, 1247, -1596)
H14: at (-0.1659, -0.0278, -0.2050); force (144, 123, -148)
H15: at (-0.1374, 0.0883, -0.3262); force (-2008, 2907, -2862)
H16: at (0.0725, 0.1570, -0.2509); force (-334, -424, -450)
H17: at (-0.1347, 0.1497, 0.1005); force (-107, 389, -426)
H18: at (-0.1963, -0.0163, 0.1403); force (1604, 1145, -497)
H19: at (0.2022, 0.0601, 0.1573); force (-967, 1195, 1033)
H20: at (0.2080, 0.1196, 0.3214); force (1153, 457, 1712)
H21: at (0.1345, 0.2208, 0.1980); force (-99, 3351, -1114)
H22: at (0.0795, -0.1633, 0.2216); force (-505, 299, 546)
H23: at (0.0901, -0.1293, 0.4005); force (-520, 338, -933)
H24: at (-0.0691, -0.1778, 0.3339); force (1344, 739, -631)